# Enthalpies of isomers (calculated, gas phase, 298.15 K)

## C7H14N2O (±0.2 kcal/mol)

| isomer | relative enthalpy (kcal/mol) |
| --- | --- |
| CC(=O)N/C=C\CN(C)C | 0.0 |
| CC(=O)N/C=C/CN(C)C | 3.3 |

## C14H27N4OPSSi (±0.3 kcal/mol)

| isomer | relative enthalpy (kcal/mol) |
| --- | --- |
| CS[C@@H](C)[Si@](CN(C)C)(C[P@](C)CC(N)=O)c1cncnc1 | 0.0 |
| CS[C@@H](C)[Si@@](CN(C)C)(C[P@](C)CC(N)=O)c1cncnc1 | 0.0 |
| CS[C@@H](C)[Si@@](CN(C)C)(C[P@@](C)CC(N)=O)c1cncnc1 | 0.3 |
| CS[C@@H](C)[Si@](CN(C)C)(C[P@@](C)CC(N)=O)c1cncnc1 | 2.6 |

## C7H13ClN2O (±0.5 kcal/mol)

| isomer | relative enthalpy (kcal/mol) |
| --- | --- |
| CN(C)N1CC[C@@H](Cl)CC1=O | 36.8 |
| CC(=O)N[C@@H]1CCC[C@H](Cl)N1 | 0.0 |